## Proton affinities, computed (gas phase, 298.15 K, ±0.5 kcal/mol)

### COCOc1nnno1

ion formed: atom, proton affinity (kcal/mol)
COCOc1[nH+]nno1: N, 200.8
COCOc1n[nH+]no1: N, 190.1
C[OH+]COc1nnno1: O, 185.0
COCOc1nn[nH+]o1: N, 182.3

### C=CCCCCCC=O

C=CCCCCCC=[OH+]: O, 199.4

### CCCOC(=O)O

CCCOC(O)=[OH+]: O, 195.1
CCC[OH+]C(=O)O: O, 174.8
CCCOC(=O)[OH2+]: O, 169.8